Calculated acidities (isolated molecules, 298.15 K, from a machine-learned potential, ±0.02 eV)

C#CCS(=O)(=O)NC:

ion formed: atom; deprotonation enthalpy (eV)
C#CCS(=O)(=O)[N-]C: N; 14.938
C#C[CH-]S(=O)(=O)NC: C; 15.167
[C-]#CCS(=O)(=O)NC: C; 15.631

C#CCS(=O)(=O)NCBr:

C#C[CH-]S(=O)(=O)NCBr: C; 14.999
[C-]#CCS(=O)(=O)NCBr: C; 15.564